Computed positions (Å) and forces (eV/Å, ±0.009), distorted molecules. Atoms in the order of the SMILES, hydrogens last

## O=[N+]([O-])N1CCC(c2ccccc2)CC1

Energy above the relaxed shape: 0.620 eV

{"atoms": ["O", "N", "O", "N", "C", "C", "C", "C", "C", "C", "C", "C", "C", "C", "C", "H", "H", "H", "H", "H", "H", "H", "H", "H", "H", "H", "H", "H", "H"],
 "positions": [[-2.466, -2.264, -2.25], [-2.39, -2.36, -1.015], [-3.354, -2.163, -0.268], [-1.176, -2.718, -0.453], [-0.012, -2.356, -1.225], [0.326, -0.824, -1.259], [0.463, -0.358, 0.268], [0.758, 1.091, 0.338], [-0.117, 2.042, -0.17], [0.13, 3.372, -0.108], [1.298, 3.827, 0.443], [2.255, 2.929, 0.9], [1.949, 1.594, 0.855], [-0.737, -0.76, 1.085], [-1.011, -2.255, 0.975], [-0.168, -2.753, -2.289], [0.823, -2.957, -0.844], [1.206, -0.671, -1.78], [-0.495, -0.348, -1.694], [1.351, -0.872, 0.633], [-1.121, 1.722, -0.563], [-0.619, 4.064, -0.498], [1.501, 4.925, 0.485], [3.171, 3.25, 1.347], [2.703, 0.845, 1.205], [-1.593, -0.233, 0.751], [-0.579, -0.542, 2.147], [-1.931, -2.577, 1.501], [-0.178, -2.826, 1.367]],
 "forces": [[0.503, -0.326, 1.122], [-1.212, 0.852, -0.925], [0.908, -0.39, -0.168], [0.28, 0.744, 1.459], [0.635, -0.404, -2.9], [-1.364, -2.302, 3.726], [0.742, -0.402, -1.653], [0.239, 1.09, -0.164], [-2.335, -1.873, -0.416], [-0.615, 1.362, -0.357], [1.243, 1.951, 0.188], [-0.685, 0.493, 0.08], [1.158, -2.239, 0.384], [0.36, -1.048, 0.414], [-1.253, -0.713, -0.411], [0.165, 0.697, 1.475], [-0.195, 0.298, 0.228], [1.691, 0.438, -1.033], [-1.125, 0.998, -0.876], [0.072, -0.225, 0.234], [1.174, 0.218, 0.275], [0.313, -0.114, 0.169], [-0.198, -1.098, -0.001], [0.342, 0.217, 0.031], [-0.675, 0.757, -0.197], [-0.963, 0.647, -0.231], [-0.021, 0.139, -0.194], [0.653, 0.39, -0.198], [0.165, -0.156, -0.06]]}

## O=[N+]([O-])O/C=C\C1CC1

Energy above the relaxed shape: 0.551 eV

{"atoms": ["O", "N", "O", "O", "C", "C", "C", "C", "C", "H", "H", "H", "H", "H", "H", "H"],
 "positions": [[2.831, 1.212, 1.627], [1.691, 1.572, 1.658], [1.181, 2.48, 2.257], [0.864, 0.757, 0.84], [-0.48, 1.12, 0.808], [-1.327, 0.433, 0.046], [-1.074, -0.724, -0.835], [0.2, -0.87, -1.637], [-0.063, -1.799, -0.496], [-0.746, 1.959, 1.427], [-2.347, 0.79, 0.092], [-1.964, -1.082, -1.33], [0.102, -1.25, -2.642], [0.958, -0.116, -1.499], [0.52, -1.662, 0.4], [-0.4, -3.021, -0.759]],
 "forces": [[-0.008, -0.001, 0.005], [0.017, 0.012, 0.006], [-0.004, -0.006, -0.006], [-0.024, -0.008, -0.012], [0.044, 0.013, 0.019], [-0.053, -0.003, 0.017], [-0.05, -0.139, -0.021], [-0.012, -0.119, -0.036], [-1.068, -3.502, -0.886], [-0.002, -0.005, -0.006], [0.025, -0.008, 0.003], [0.02, 0.024, 0.0], [-0.004, 0.024, -0.003], [0.022, -0.021, 0.01], [-0.013, -0.179, 0.023], [1.109, 3.917, 0.884]]}